**Acidities (computed, isolated molecules, 298.15 K, ±2 kJ/mol)**

CC(C)COC(=O)CP(C)C:

ion formed: atom, deprotonation enthalpy (kJ/mol)
CC(C)COC(=O)[CH-]P(C)C: C, 1497

O=[N+]([O-])CN=CCC1CC1:

O=[N+]([O-])[CH-]N=CCC1CC1: C, 1434